# Heats of reaction (computed, gas phase, 298.15 K, ±3 kJ/mol)

| reaction | type | reaction enthalpy (kJ/mol) |
| --- | --- | --- |
| COC(=O)C[Si](C)(C)c1cc(C#N)c[nH]1 + nitric acid (O[N+](=O)[O-]) → COC(=O)C[Si](C)(C)c1cc(C#N)c([N+](=O)[O-])[nH]1 + water (O) | nitration of the aromatic ring with nitric acid | -106.5 |
| COC(=O)C[Si](C)(C)c1cc(C#N)c[nH]1 + chlorine (ClCl) → COC(=O)C(Cl)[Si](C)(C)c1cc(C#N)c[nH]1 + hydrogen chloride (Cl) | chlorination of a saturated carbon | -95.5 |
| c1cc2ncsc2cn1 + nitric acid (O[N+](=O)[O-]) → O=[N+]([O-])c1nc2ccncc2s1 + water (O) | nitration of the aromatic ring with nitric acid | -92.4 |
| c1cc2ncsc2cn1 + chlorine (ClCl) → Clc1cc2ncsc2cn1 + hydrogen chloride (Cl) | chlorination of the aromatic ring | -124.2 |